## Reaction energies, calculated (isolated molecules, 298.15 K, ±1.5 to 4 kJ/mol)

reaction	type	heat of reaction (kJ/mol)
COC(=O)CCC(C)OC + methane (C) = CCC(=O)OC + COC(C)C	exchange of groups with methane	12.5
COC(=O)CCC(C)OC + chlorine (ClCl) = COC(=O)CCC(C)(Cl)OC + hydrogen chloride (Cl)	chlorination of a saturated carbon	-147.9
C=C[SiH3] + 1,3-butadiene (C=CC=C) = [SiH3]C1CC=CCC1	Diels-Alder reaction with 1,3-butadiene	-159.2
C=C[SiH3] + hydrogen bromide (Br) = [SiH3]CCBr	addition of hydrogen bromide to the C=C bond	-73.4
CNc1nc[nH]c1C#N + chlorine (ClCl) = CNc1nc(Cl)[nH]c1C#N + hydrogen chloride (Cl)	chlorination of the aromatic ring	-111.8
CNc1nc[nH]c1C#N + methane (C) = hydrogen cyanide (C#N) + CNc1nc[nH]c1C	exchange of groups with methane	48.4
COC(=O)COC(=S)CS(C)=O + water (O) = methanol (CO) + CS(=O)CC(=S)OCC(=O)O	hydrolysis of the C(=O)-O bond	17.1
COC(=O)COC(=S)CS(C)=O + methane (C) = COC(=S)CS(C)=O + methyl acetate (COC(C)=O)	exchange of groups with methane	4.8
C=C(COC=C[N+](=O)[O-])C(N)=O + 1,3-butadiene (C=CC=C) = C=C(COC1CC=CCC1[N+](=O)[O-])C(N)=O	Diels-Alder reaction with 1,3-butadiene	-177.8
C=C(COC=C[N+](=O)[O-])C(N)=O + methane (C) = C=C(C)C(N)=O + COC=C[N+](=O)[O-]	exchange of groups with methane	15.8
CC(=O)C(CO)Cc1cccs1 + methanol (CO) = COC(C)(O)C(CO)Cc1cccs1	addition of methanol to the carbonyl group	-26.8
CC(=O)C(CO)Cc1cccs1 + water (O) = CC(O)(O)C(CO)Cc1cccs1	hydration of the carbonyl group	-14.3
CCCC(C)(C)SC + hydrogen peroxide (OO) = CCCC(C)(C)S(C)=O + water (O)	oxidation of the sulfur atom with hydrogen peroxide	-219.7
CCCC(C)(C)SC + methane (C) = butane (CCCC) + CSC(C)C	exchange of groups with methane	19.0
CN(C)c1ccc(S)cn1 + chlorine (ClCl) = CN(C)c1ncc(S)cc1Cl + hydrogen chloride (Cl)	chlorination of the aromatic ring	-102.9
CN(C)c1ccc(S)cn1 + chlorine (ClCl) = CN(CCl)c1ccc(S)cn1 + hydrogen chloride (Cl)	chlorination of a saturated carbon	-136.7
CSC1CCN(S)C(=O)C1 + hydrogen peroxide (OO) = CS(=O)C1CCN(S)C(=O)C1 + water (O)	oxidation of the sulfur atom with hydrogen peroxide	-218.0
CSC1CCN(S)C(=O)C1 + chlorine (ClCl) = CSC1CCN(S)C(=O)C1Cl + hydrogen chloride (Cl)	chlorination of a saturated carbon	-113.5
CC(=O)OCC(=O)c1cccc([N+](=O)[O-])c1 + chlorine (ClCl) = CC(=O)OC(Cl)C(=O)c1cccc([N+](=O)[O-])c1 + hydrogen chloride (Cl)	chlorination of a saturated carbon	-108.1
CC(=O)OCC(=O)c1cccc([N+](=O)[O-])c1 + hydrogen cyanide (C#N) = CC(=O)OCC(O)(C#N)c1cccc([N+](=O)[O-])c1	addition of hydrogen cyanide to the carbonyl group	-42.3
O=Cc1ccccc1C=O + hydrogen ([H][H]) = O=Cc1ccccc1CO	hydrogenation of the C=O bond	-80.9
O=Cc1ccccc1C=O + methylamine (CN) = CN=Cc1ccccc1C=O + water (O)	imine formation with methylamine	-27.8
C#Cc1c[nH]c(C(C)C)n1 + chlorine (ClCl) = C#Cc1c[nH]c(C(C)(C)Cl)n1 + hydrogen chloride (Cl)	chlorination of a saturated carbon	-137.4
C#Cc1c[nH]c(C(C)C)n1 + methane (C) = C#Cc1c[nH]c(CC)n1 + ethane (CC)	exchange of groups with methane	18.0